Conformers, computed (isolated molecules, atoms numbered as in the SMILES, hydrogens last, machine-learned potential, ±0.004 eV):

O=C(c1cncnc1)c1nccc2scnc12

conformer: shape | energy above the lowest (eV)
- 1: O1-C2-C3-C4 164°; O1-C2-C9-N10 133° | 0.000
- 2: O1-C2-C3-C4 -11°; O1-C2-C9-N10 -59° | 0.033
- 3: O1-C2-C3-C4 7°; O1-C2-C9-N10 62° | 0.033

C#C[C@@](O)(CC1CCC1)OC

- 1: C2-C3-O4-H13 174°; C2-C3-C5-C6 60°; C3-C5-C6-C7 73°; C2-C3-O10-C11 55° | 0.000
- 2: C2-C3-O4-H13 171°; C2-C3-C5-C6 180°; C3-C5-C6-C7 178°; C2-C3-O10-C11 57° | 0.003
- 3: C2-C3-O4-H13 173°; C2-C3-C5-C6 63°; C3-C5-C6-C7 177°; C2-C3-O10-C11 56° | 0.009
- 4: C2-C3-O4-H13 -32°; C2-C3-C5-C6 -57°; C3-C5-C6-C7 -178°; C2-C3-O10-C11 63° | 0.019
- 5: C2-C3-O4-H13 -49°; C2-C3-C5-C6 66°; C3-C5-C6-C7 -77°; C2-C3-O10-C11 -179° | 0.035

CP(C)C(=O)CC(=O)S

- 1: C1-P2-C4-O5 128°; P2-C4-C6-C7 99°; C4-C6-C7-O8 -122°; C6-C7-S9-H18 -4° | 0.000
- 2: C1-P2-C4-O5 -132°; P2-C4-C6-C7 48°; C4-C6-C7-O8 -96°; C6-C7-S9-H18 -176° | 0.044
- 3: C1-P2-C4-O5 -24°; P2-C4-C6-C7 87°; C4-C6-C7-O8 -121°; C6-C7-S9-H18 -5° | 0.063
- 4: C1-P2-C4-O5 30°; P2-C4-C6-C7 109°; C4-C6-C7-O8 -35°; C6-C7-S9-H18 176° | 0.068
- 5: C1-P2-C4-O5 127°; P2-C4-C6-C7 -177°; C4-C6-C7-O8 90°; C6-C7-S9-H18 176° | 0.105

O=C(O)c1ncccc1/N=C\n1cc(F)c(Cl)n1

- 1: O1-C2-O3-H19 178°; O1-C2-C4-N5 -176°; C8-C9-N10-C11 117°; N10-C11-N12-C13 169°; hydrogen bond O3-H···N5 1.91 Å | 0.000
- 2: O1-C2-O3-H19 177°; O1-C2-C4-N5 -172°; C8-C9-N10-C11 108°; N10-C11-N12-C13 -1°; hydrogen bond O3-H···N5 1.94 Å | 0.022
- 3: O1-C2-O3-H19 1°; O1-C2-C4-N5 -145°; C8-C9-N10-C11 100°; N10-C11-N12-C13 3° | 0.162
- 4: O1-C2-O3-H19 1°; O1-C2-C4-N5 -157°; C8-C9-N10-C11 108°; N10-C11-N12-C13 172° | 0.213

CC(=O)N/C(=N\O)O[C@@H]1C[C@@](OC(F)(F)F)(B(O)O)CN1C(F)F

- 1: C1-C2-N4-C5 0°; C2-N4-C5-N6 -163°; C5-N6-O7-H29 -176°; N4-C5-O8-C9 -177°; C5-O8-C9-C10 -156° | 0.000
- 2: C1-C2-N4-C5 0°; C2-N4-C5-N6 173°; C5-N6-O7-H29 -179°; N4-C5-O8-C9 179°; C5-O8-C9-C10 -77° | 0.171
- 3: C1-C2-N4-C5 -179°; C2-N4-C5-N6 -58°; C5-N6-O7-H29 167°; N4-C5-O8-C9 171°; C5-O8-C9-C10 -160° | 0.226
- 4: C1-C2-N4-C5 3°; C2-N4-C5-N6 177°; C5-N6-O7-H29 -179°; N4-C5-O8-C9 179°; C5-O8-C9-C10 -77° | 0.243
- 5: C1-C2-N4-C5 2°; C2-N4-C5-N6 164°; C5-N6-O7-H29 175°; N4-C5-O8-C9 163°; C5-O8-C9-C10 71° | 0.320

CC(=O)N/C(=N\O)O[C@@H]1C[C@](OC(F)(F)F)(B(O)O)CN1C(F)F

- 1: C1-C2-N4-C5 0°; C2-N4-C5-N6 173°; C5-N6-O7-H29 178°; N4-C5-O8-C9 -178°; C5-O8-C9-C10 -77° | 0.000
- 2: C1-C2-N4-C5 178°; C2-N4-C5-N6 -172°; C5-N6-O7-H29 -179°; N4-C5-O8-C9 -173°; C5-O8-C9-C10 -85° | 0.215
- 3: C1-C2-N4-C5 162°; C2-N4-C5-N6 96°; C5-N6-O7-H29 0°; N4-C5-O8-C9 -175°; C5-O8-C9-C10 -173° | 0.355
- 4: C1-C2-N4-C5 1°; C2-N4-C5-N6 172°; C5-N6-O7-H29 175°; N4-C5-O8-C9 176°; C5-O8-C9-C10 -160° | 0.372